## Calculated conformers (isolated molecules, atoms numbered as in the SMILES, hydrogens last, ±0.1 kcal/mol)

### O=C(N[C@H]1CC[C@H]2CNC[C@H]21)c1ncsn1

{"conformer": "1", "shape": "O1-C2-N3-C4 -6°; C2-N3-C4-C5 157°; O1-C2-C12-N13 175°", "relative_energy_kcal_per_mol": 0.00}
{"conformer": "2", "shape": "O1-C2-N3-C4 -2°; C2-N3-C4-C5 170°; O1-C2-C12-N13 -4°", "relative_energy_kcal_per_mol": 1.15}
{"conformer": "3", "shape": "O1-C2-N3-C4 2°; C2-N3-C4-C5 88°; O1-C2-C12-N13 -178°", "relative_energy_kcal_per_mol": 1.33}
{"conformer": "4", "shape": "O1-C2-N3-C4 4°; C2-N3-C4-C5 83°; O1-C2-C12-N13 2°", "relative_energy_kcal_per_mol": 1.67}
{"conformer": "5", "shape": "O1-C2-N3-C4 -1°; C2-N3-C4-C5 166°; O1-C2-C12-N13 177°", "relative_energy_kcal_per_mol": 1.81}

### O=C(N[C@H]1CC[C@H]2CNC[C@@H]21)c1ncsn1

{"conformer": "1", "shape": "O1-C2-N3-C4 -2°; C2-N3-C4-C5 165°; O1-C2-C12-N13 177°", "relative_energy_kcal_per_mol": 0.00}
{"conformer": "2", "shape": "O1-C2-N3-C4 -2°; C2-N3-C4-C5 165°; O1-C2-C12-N13 -3°", "relative_energy_kcal_per_mol": 0.36}
{"conformer": "3", "shape": "O1-C2-N3-C4 1°; C2-N3-C4-C5 80°; O1-C2-C12-N13 -177°", "relative_energy_kcal_per_mol": 0.58}
{"conformer": "4", "shape": "O1-C2-N3-C4 0°; C2-N3-C4-C5 -58°; O1-C2-C12-N13 180°", "relative_energy_kcal_per_mol": 0.65}
{"conformer": "5", "shape": "O1-C2-N3-C4 2°; C2-N3-C4-C5 80°; O1-C2-C12-N13 5°", "relative_energy_kcal_per_mol": 0.84}

### O=C(N[C@H]1CC[C@@H]2CNC[C@@H]21)c1ncsn1

{"conformer": "1", "shape": "O1-C2-N3-C4 3°; C2-N3-C4-C5 88°; O1-C2-C12-N13 -179°", "relative_energy_kcal_per_mol": 0.00}
{"conformer": "2", "shape": "O1-C2-N3-C4 1°; C2-N3-C4-C5 148°; O1-C2-C12-N13 -180°", "relative_energy_kcal_per_mol": 0.15}
{"conformer": "3", "shape": "O1-C2-N3-C4 3°; C2-N3-C4-C5 82°; O1-C2-C12-N13 2°", "relative_energy_kcal_per_mol": 0.34}
{"conformer": "4", "shape": "O1-C2-N3-C4 0°; C2-N3-C4-C5 172°; O1-C2-C12-N13 -3°", "relative_energy_kcal_per_mol": 0.81}
{"conformer": "5", "shape": "O1-C2-N3-C4 -1°; C2-N3-C4-C5 -62°; O1-C2-C12-N13 -1°", "relative_energy_kcal_per_mol": 1.79}

### O=C(N[C@H]1CC[C@H]2CNCS[C@@H]2C1)c1ccnnn1

{"conformer": "1", "shape": "O1-C2-N3-C4 -2°; C2-N3-C4-C5 157°; O1-C2-C14-C15 -3°; N3 on C4 axial; C8 on C7 equatorial; S11 on C12 equatorial; C6 on C7 equatorial; C13 on C12 equatorial", "relative_energy_kcal_per_mol": 0.00}
{"conformer": "2", "shape": "O1-C2-N3-C4 0°; C2-N3-C4-C5 79°; O1-C2-C14-C15 2°; N3 on C4 axial; C8 on C7 equatorial; S11 on C12 equatorial; C6 on C7 equatorial; C13 on C12 equatorial", "relative_energy_kcal_per_mol": 0.02}
{"conformer": "3", "shape": "O1-C2-N3-C4 1°; C2-N3-C4-C5 82°; O1-C2-C14-C15 3°", "relative_energy_kcal_per_mol": 2.64}
{"conformer": "4", "shape": "O1-C2-N3-C4 0°; C2-N3-C4-C5 160°; O1-C2-C14-C15 -1°", "relative_energy_kcal_per_mol": 2.72}
{"conformer": "5", "shape": "O1-C2-N3-C4 -2°; C2-N3-C4-C5 152°; O1-C2-C14-C15 -1°", "relative_energy_kcal_per_mol": 3.54}